**Bond strengths of NC(=O)C(=O)CCC=O (computed, isolated molecules, 298.15 K, ±2 kJ/mol)**

bond: radicals formed, bond dissociation enthalpy (kJ/mol)
C-C: [CH2]C(=O)C(N)=O + [CH2]C=O, 321
C-C: N[C]=O + O=[C]CCC=O, 338
C-C: [CH2]CC(=O)C(N)=O + [CH]=O, 353
C-C: NC(=O)[C]=O + [CH2]CC=O, 376
C-H: NC(=O)C(=O)CC[C]=O + [H], 377
C-H: NC(=O)C(=O)C[CH]C=O + [H], 385
C-H: NC(=O)C(=O)[CH]CC=O + [H], 386
C-N: [NH2] + O=[C]C(=O)CCC=O, 426
N-H: [NH]C(=O)C(=O)CCC=O + [H], 489